## Conformers of O=CC[C@H](CCl)CC(=O)O (calculated, isolated molecules, atoms numbered as in the SMILES, hydrogens last, from a machine-learned potential, ±0.004 eV)

conformer: shape | ΔE (eV)
1: O1-C2-C3-C4 -2°; C2-C3-C4-C5 -67°; C3-C4-C5-Cl6 -63°; C3-C4-C7-C8 -68°; C4-C7-C8-O9 -5° | 0.000
2: O1-C2-C3-C4 3°; C2-C3-C4-C5 62°; C3-C4-C5-Cl6 59°; C3-C4-C7-C8 -162°; C4-C7-C8-O9 1° | 0.047
3: O1-C2-C3-C4 -4°; C2-C3-C4-C5 -67°; C3-C4-C5-Cl6 -61°; C3-C4-C7-C8 -177°; C4-C7-C8-O9 -137° | 0.072
4: O1-C2-C3-C4 108°; C2-C3-C4-C5 -72°; C3-C4-C5-Cl6 172°; C3-C4-C7-C8 -70°; C4-C7-C8-O9 -7° | 0.074